## Acidities (computed, gas phase, 298.15 K, ±2 kJ/mol)

### CC(=O)OCNC(=O)COS(C)(=O)=O

ion formed	atom	deprotonation enthalpy (kJ/mol)
CC(=O)OC[N-]C(=O)COS(C)(=O)=O	N	1424
[CH2-]C(=O)OCNC(=O)COS(C)(=O)=O	C	1468
[CH2-]S(=O)(=O)OCC(=O)NCOC(C)=O	C	1471
CC(=O)OCNC(=O)[CH-]OS(C)(=O)=O	C	1481

### C=NC(=O)CCC(C)=O

ion formed	atom	deprotonation enthalpy (kJ/mol)
C=NC(=O)[CH-]CC(C)=O	C	1473
C=NC(=O)C[CH-]C(C)=O	C	1491
C=NC(=O)CCC([CH2-])=O	C	1502

### O=C(NC(S)Cc1ccccc1)c1ccccc1

ion formed	atom	deprotonation enthalpy (kJ/mol)
O=C(NC([S-])Cc1ccccc1)c1ccccc1	S	1413
O=C([N-]C(S)Cc1ccccc1)c1ccccc1	N	1429

### NCC1CCCC1Br

ion formed	atom	deprotonation enthalpy (kJ/mol)
[NH-]CC1CCCC1Br	N	1620